# Calculated electron affinities of radicals (isolated molecules, 298.15 K, from a machine-learned potential, ±2 kJ/mol)

radical                  anion                     electron affinity (kJ/mol)
CSCC([NH])CNC(C)=O       CSCC([NH-])CNC(C)=O       162
CSCC(N)C[N]C(C)=O        CSCC(N)C[N-]C(C)=O        284
[CH2]C(=O)NCC(N)CSC      [CH2-]C(=O)NCC(N)CSC      169
CSCC([NH])COC(C)=O       CSCC([NH-])COC(C)=O       135
[CH2]C(=O)OCC(N)CSC      [CH2-]C(=O)OCC(N)CSC      195
CSCC(N)C[S]              CSCC(N)C[S-]              231
CSCC([NH])CSC            CSCC([NH-])CSC            130
CSCC([NH])C[N+](=O)[O-]  CSCC([NH-])C[N+](=O)[O-]  171
N#C[CH]C(N)CBr           N#C[CH-]C(N)CBr           201
N#C[CH]C(N)CC(=O)O       N#C[CH-]C(N)CC(=O)O       217
N#CCC(N)[CH]C(=O)O       N#CCC(N)[CH-]C(=O)O       227
N#CCC(N)CC([O])=O        N#CCC(N)CC(=O)[O-]        388
N#C[CH]C(N)CC(N)=O       N#C[CH-]C(N)CC(N)=O       190
N#CCC(N)[CH]C(N)=O       N#CCC(N)[CH-]C(N)=O       207
N#CCC(N)CC([NH])=O       N#CCC(N)CC([NH-])=O       324
N#C[CH]C(N)CCl           N#C[CH-]C(N)CCl           193
N#CCC([NH])CCl           N#CCC([NH-])CCl           183
[NH]C(=O)CC(N)CC(F)(F)F  [NH-]C(=O)CC(N)CC(F)(F)F  312
NC(=O)[CH]C(N)CC(F)(F)F  NC(=O)[CH-]C(N)CC(F)(F)F  196
[NH]C(=O)CC(N)CC(N)=O    [NH-]C(=O)CC(N)CC(N)=O    326
NC(=O)[CH]C(N)CC(N)=O    NC(=O)[CH-]C(N)CC(N)=O    204
[NH]C(=O)CC(N)CC=O       [NH-]C(=O)CC(N)CC=O       311
NC(=O)[CH]C(N)CC=O       NC(=O)[CH-]C(N)CC=O       193
NC(=O)CC(N)[CH]C=O       NC(=O)CC(N)[CH-]C=O       250